Acidities, computed (gas phase, 298.15 K, ±0.02 eV)

OC1CCC(S)CC1O

ion formed	atom	deprotonation enthalpy (eV)
OC1CCC([S-])CC1O	S	15.035
[O-]C1CC(S)CCC1O	O	15.509
[O-]C1CCC(S)CC1O	O	15.524

OC1CCCC(Cl)C1(F)C(F)(F)F

ion formed	atom	deprotonation enthalpy (eV)
[O-]C1CCCC(Cl)C1(F)C(F)(F)F	O	15.329

OC1CCCC1C(F)F

ion formed	atom	deprotonation enthalpy (eV)
[O-]C1CCCC1C(F)F	O	15.779